# Heats of reaction (computed, isolated molecules, 298.15 K, ±3 kJ/mol)

reaction	type	ΔH (kJ/mol)	ΔG (kJ/mol)
COC1COC(C2CC=CCC2)C1 -> C=CC1CC(OC)CO1 + 1,3-butadiene, C=CC=C	reverse of the Diels-Alder reaction with 1,3-butadiene	171	108
CCC1CC(OC)CO1 -> C=CC1CC(OC)CO1 + hydrogen, [H][H]	reverse of the hydrogenation of the C=C bond	132	94
ethylene, C=C + COC1COC(C)C1 -> C=CC1CC(OC)CO1 + methane, C	reverse of the exchange of groups with methane	-16	-13
C=CC1CC(OCCl)CO1 + hydrogen chloride, Cl -> C=CC1CC(OC)CO1 + chlorine, ClCl	reverse of the chlorination of a saturated carbon	135	132
COC1COC(CCCl)C1 -> C=CC1CC(OC)CO1 + hydrogen chloride, Cl	reverse of the addition of hydrogen chloride to the C=C bond	67	23
COC1COC(CCBr)C1 -> C=CC1CC(OC)CO1 + hydrogen bromide, Br	reverse of the addition of hydrogen bromide to the C=C bond	76	30
COC1COC(C(C)O)C1 -> C=CC1CC(OC)CO1 + water, O	reverse of the addition of water to the C=C bond	64	15
COC1COC(C(C)Cl)C1 -> C=CC1CC(OC)CO1 + hydrogen chloride, Cl	reverse of the addition of hydrogen chloride to the C=C bond	77	30